Tautomeric equilibria (computed, isolated molecules, 298.15 K, machine-learned potential, ±0.018 eV)

tautomer A: tautomer B, ΔH (A to B) (eV), ΔG (A to B) (eV), B at equilibrium (%)
- N#CN1CCC(C=O)C1: N#CN1CCC(=CO)C1, 0.326, 0.320, <1